**Reaction energies, calculated (gas phase, 298.15 K, ±0.8 kcal/mol)**

{"reaction": "CC(=O)OC1CCC(C2CC2Cl)CC1S + Cl (hydrogen chloride) = CC(=O)OC1CCC(C2CC2)CC1S + ClCl (chlorine)", "type": "reverse of the chlorination of a saturated carbon", "reaction_enthalpy_kcal_per_mol": 27.4, "gibbs_energy_of_reaction_kcal_per_mol": 26.5, "log10_k": -19.5}
{"reaction": "CCCC1CCC(OC(C)=O)C(S)C1 = CC(=O)OC1CCC(C2CC2)CC1S + [H][H] (hydrogen)", "type": "reverse of the opening of the three-membered ring with hydrogen", "reaction_enthalpy_kcal_per_mol": 35.1, "gibbs_energy_of_reaction_kcal_per_mol": 27.7, "log10_k": -20.3}